Computed tautomeric equilibria (isolated molecules, 298.15 K, from a machine-learned potential, ±2 kJ/mol)

| tautomer A | tautomer B | ΔH (A to B) (kJ/mol) | ΔG (A to B) (kJ/mol) |
| --- | --- | --- | --- |
| CC(=O)C1CC(C2CC2)C(=O)O1 | C=C(O)C1CC(C2CC2)C(=O)O1 | 46 | 50 |
| CC(=O)C1CC(C2CC2)C(=O)O1 | CC(O)=C1CC(C2CC2)=C(O)O1 | 128 | 128 |
| CC(=O)C1CC(C2CC2)C(=O)O1 | C=C(O)C1CC(C2CC2)=C(O)O1 | 141 | 143 |
| CC(=O)C1CC(C2CC2)C(=O)O1 | CC(O)=C1CC(C2CC2)C(=O)O1 | 33 | 34 |
| CC(=O)c1cnc(Br)cn1 | C=C(O)c1cnc(Br)cn1 | 35 | 39 |
| C[Si](C)(C)c1nc[nH]n1 | C[Si](C)(C)c1nnc[nH]1 | 15 | 14 |
| C[Si](C)(C)c1nc[nH]n1 | C[Si](C)(C)c1ncn[nH]1 | -9 | -9 |
| CC#CC1CC1C(C)=O | CC#CC1CC1=C(C)O | 97 | 96 |
| CC#CC1CC1C(C)=O | C=C(O)C1CC1C#CC | 60 | 64 |
| NC(C(=O)OCC1CC1)C1CC1 | NC(=C(O)OCC1CC1)C1CC1 | 95 | 96 |
| NC(C(=O)OCC1CC1)C1CC1 | NC(=C1CC1)C(O)OCC1CC1 | 132 | 130 |
| NC(C(=O)OCC1CC1)C1CC1 | N=C(C1CC1)C(O)OCC1CC1 | 74 | 76 |
| NC(=O)C=[O+][O-] | N=C(O)C=[O+][O-] | 36 | 37 |